Computed heats of reaction (gas phase, 298.15 K, ±0.03 eV):

{"reaction": "O=C(O)c1cccc(C=CS)c1 + C -> Cc1cccc(C=CS)c1 + O=CO", "delta_h_ev": 0.434}